**Conformers (calculated, isolated molecules, atoms numbered as in the SMILES, hydrogens last, ±0.004 eV)**

**C#CC/C=C\C=N/C#CC**

| conformer | shape | ΔE (eV) |
| --- | --- | --- |
| 1 | C2-C3-C4-C5 -125°; C4-C5-C6-N7 -180° | 0.000 |
| 2 | C2-C3-C4-C5 -126°; C4-C5-C6-N7 -180° | 0.000 |
| 3 | C2-C3-C4-C5 136°; C4-C5-C6-N7 52° | 0.108 |
| 4 | C2-C3-C4-C5 -129°; C4-C5-C6-N7 54° | 0.109 |

**C#CC/C=C\C=N\C#CC**

| conformer | shape | ΔE (eV) |
| --- | --- | --- |
| 1 | C2-C3-C4-C5 -125°; C4-C5-C6-N7 -179° | 0.000 |
| 2 | C2-C3-C4-C5 126°; C4-C5-C6-N7 179° | 0.000 |
| 3 | C2-C3-C4-C5 125°; C4-C5-C6-N7 179° | 0.000 |
| 4 | C2-C3-C4-C5 180°; C4-C5-C6-N7 0° | 0.047 |
| 5 | C2-C3-C4-C5 -16°; C4-C5-C6-N7 180° | 0.070 |

**C#CC/C=C/C=N\C(C)(C)C**

| conformer | shape | ΔE (eV) |
| --- | --- | --- |
| 1 | C2-C3-C4-C5 -1°; C4-C5-C6-N7 179°; C6-N7-C8-C9 -179° | 0.000 |
| 2 | C2-C3-C4-C5 -124°; C4-C5-C6-N7 179°; C6-N7-C8-C9 -62° | 0.050 |

**C#CC/C=C\C=N/C(C)(C)C**

| conformer | shape | ΔE (eV) |
| --- | --- | --- |
| 1 | C2-C3-C4-C5 -128°; C4-C5-C6-N7 -177°; C6-N7-C8-C9 61° | 0.000 |
| 2 | C2-C3-C4-C5 -127°; C4-C5-C6-N7 -178°; C6-N7-C8-C9 62° | 0.000 |
| 3 | C2-C3-C4-C5 131°; C4-C5-C6-N7 175°; C6-N7-C8-C9 -178° | 0.000 |